**Calculated bond strengths (isolated molecules, 298.15 K, ±1.9 kJ/mol)**

COc1nc(CO)co1:

bond: radicals formed, bond dissociation enthalpy (kJ/mol)
- C-O: [CH3] + [O]c1nc(CO)co1, 232.9
- C-O: C[O] + OCc1co[c]n1, 473.2
- C-C: COc1n[c]co1 + [CH2]O, 449.9
- C-O: [CH2]c1coc(OC)n1 + [OH], 341.2
- C-H: [CH2]Oc1nc(CO)co1 + [H], 418.8
- C-H: COc1nc([CH]O)co1 + [H], 344.9
- O-H: COc1nc(C[O])co1 + [H], 443.3
- C-H: COc1nc(CO)[c]o1 + [H], 511.7

COc1nc(N)co1:

- C-O: [CH3] + Nc1coc([O])n1, 199.3
- C-O: C[O] + Nc1co[c]n1, 472.1
- C-N: COc1n[c]co1 + [NH2], 460.6
- C-H: [CH2]Oc1nc(N)co1 + [H], 417.4
- N-H: COc1nc([NH])co1 + [H], 354.8
- C-H: COc1nc(N)[c]o1 + [H], 473.8

COc1nc(O)co1:

- C-O: [CH3] + [O]c1nc(O)co1, 206.4
- C-O: C[O] + Oc1co[c]n1, 473.0
- C-O: COc1n[c]co1 + [OH], 492.6
- C-H: [CH2]Oc1nc(O)co1 + [H], 418.2
- O-H: COc1nc([O])co1 + [H], 327.5
- C-H: COc1nc(O)[c]o1 + [H], 495.5